Computed isomers (gas phase, 298.15 K)

C12H15ClN4O4S3 (±1.4 kJ/mol):

isomer,relative enthalpy (kJ/mol)
C=CN(c1snnc1CCO)[C@@H](Cl)[C@@H](O)c1csnc1S(C)(=O)=O,0.2
C=CN(c1snnc1CCO)[C@@H](Cl)[C@H](O)c1csnc1S(C)(=O)=O,0.0

C10H13FO2 (±2 kJ/mol):

isomer,relative enthalpy (kJ/mol)
COCCOCc1ccc(F)cc1,60.6
COC[C@@H](F)c1ccc(OC)cc1,47.9
FCCOCOCc1ccccc1,34.8
CCOCOCc1ccc(F)cc1,20.8
COCC[C@@H](F)Oc1ccccc1,6.9
CCOc1c(F)cccc1CCO,2.1
COc1ccc([C@@H](F)CCO)cc1,0.0

C18H28FNO3S (±1.4 kJ/mol):

isomer,relative enthalpy (kJ/mol)
CN(c1ccc(CO)c(F)c1C(C)(C)C)[C@@H](CCO)[C@@H]1CSCO1,2.4
CN(c1ccc(CO)c(F)c1C(C)(C)C)[C@@H](CCO)[C@H]1CSCO1,0.0

C6H11N3O (±1.9 kJ/mol):

isomer,relative enthalpy (kJ/mol)
O/N=C\[C@@H]1[C@@H]2CNCN[C@H]12,245.3
CN(C)c1cc(CN)no1,128.2
COc1cc(N(C)C)[nH]n1,89.5
CN(C)c1cc(CO)n[nH]1,63.1
CN(C)c1cc(CO)[nH]n1,57.2
COc1c[nH]c(N(C)C)n1,38.5
CN(C)c1coc(CN)n1,35.3
CCOc1cc(CN)[nH]n1,34.4
COc1nc(N(C)C)c[nH]1,26.1
CN(C)c1nc(CN)co1,21.5
CN(C)c1c[nH]c(CO)n1,5.2
CN(C)c1nc(CO)c[nH]1,0.0

C13H17NO2 (±3 kJ/mol):

isomer,relative enthalpy (kJ/mol)
C=C[C@@H](CO)N/C=C/c1ccc(OC)cc1,187.2
CC(=O)ON1CC[C@@H](Cc2ccccc2)C1,128.8
Cc1ccc([C@@H]2C(=O)OC[C@H]2N(C)C)cc1,28.2
Cc1ccc(CC(=O)/C=C(\O)N(C)C)cc1,0.0

C7H11NO2 (±0.8 kJ/mol):

isomer,relative enthalpy (kJ/mol)
CC(=O)N[C@@H]1C[C@H]1C(C)=O,2.4
CC(=O)N[C@@H]1C[C@@H]1C(C)=O,0.0

C12H22N3O3PS (±1.3 kJ/mol):

isomer,relative enthalpy (kJ/mol)
CO[C@@H]1Cc2[nH]cnc2CCC[C@H]1S(=O)(=O)NP(C)C,8.9
CO[C@@H]1Cc2[nH]cnc2CCC[C@@H]1S(=O)(=O)NP(C)C,0.0

C10H11NO (±0.9 kJ/mol):

isomer,relative enthalpy (kJ/mol)
O/N=C\C=C/Cc1ccccc1,9.8
O/N=C/C=C\Cc1ccccc1,6.5
O/N=C\C=C\Cc1ccccc1,2.9
O/N=C/C=C/Cc1ccccc1,0.0